## Enthalpies of isomers, computed (isolated molecules, 298.15 K)

### C3H6BNO3 (±0.8 kJ/mol)

isomer: ΔH relative to the lowest isomer listed (kJ/mol)
- NC(=O)/C=C\B(O)O: 0.0
- NC(=O)/C=C/B(O)O: 17.7

### C8H15NO2 (±0.9 kJ/mol)

- CC(=O)OC/C=C/CN(C)C: 0.0
- CC(=O)OC/C=C\CN(C)C: 3.1

### C15H20N4O2 (±1.3 kJ/mol)

- O=CN(C(=O)c1cccnc1)[C@]12CCCN[C@@H]1CCNC2: 0.0
- O=CN(C(=O)c1cccnc1)[C@]12CCCN[C@H]1CCNC2: 1.0

### C6H9NO2S (±1.9 kJ/mol)

- NC(=O)CC(=O)/C=C/CS: 0.0
- C[S@](=O)/C=C/OCCC#N: 199.8
- C[S@](=O)CO/C=C\CC#N: 204.3

### C9H15N4O2PS (±3 kJ/mol)

- CN[C@H](C)[P@](CSC=O)C(=O)c1nnc(C)[nH]1: 0.0
- CP(C)S/C(=N/c1nnno1)[C@H]1CCCOC1: 128.2

### C6H9N3OS (±2 kJ/mol)

- CSc1c[nH]c(NC(C)=O)n1: 0.0
- CSc1nc(NC(C)=O)c[nH]1: 10.7
- CC(=O)Nc1nc(CN)cs1: 15.5
- CC(=O)Nc1csc(CN)n1: 16.9
- CN(C)c1nc(C(N)=O)cs1: 21.4
- CN(C)c1csc(C(N)=O)n1: 34.9
- NCc1cnc(S)n1CC=O: 124.6
- Cc1nnc(S)c(CN)c1O: 128.1
- CC(=O)c1nnc(N(C)C)s1: 146.1
- OC[C@H]1CSCc2[nH]nnc21: 153.7
- CO[C@H]1CSCc2n[nH]nc21: 189.2
- OCS[C@H]1CCc2[nH]nnc21: 203.5

### C16H28N4OS (±1.3 kJ/mol)

- CO[C@H]1CSCC[C@H]1/N=C\[C@H]1N[C@H]2CCN[C@]23CNCC[C@H]13: 0.0
- CO[C@H]1CSCC[C@H]1/N=C\[C@@H]1N[C@@H]2CCN[C@@]23CNCC[C@H]13: 22.0
- CO[C@H]1CSCC[C@H]1/N=C\[C@H]1N[C@H]2CCN[C@@]23CNCC[C@@H]13: 84.8

### C11H8F5NO (±3 kJ/mol)

- O=C1N[C@H](c2ccc(C(F)(F)F)cc2)[C@H]1C(F)F: 0.0
- O=C1N[C@H](C(F)F)[C@H]1c1ccc(C(F)(F)F)cc1: 0.2